**Enthalpies of homolysis of C=CC(O)c1ccc([N+](=O)[O-])cc1, calculated (gas phase, 298.15 K, ±2 kJ/mol)**

bond  radicals formed                                          enthalpy of homolysis (kJ/mol)
C-C   [CH]=C (vinyl radical) + O=[N+]([O-])c1ccc([CH]O)cc1     348.8
C-O   C=C[CH]c1ccc([N+](=O)[O-])cc1 + [OH] (hydroxyl radical)  304.5
C-C   C=C[CH]O + O=[N+]([O-])c1cc[c]cc1                        353.5
C-H   [CH]=CC(O)c1ccc([N+](=O)[O-])cc1 + [H] (hydrogen atom)   466.1
C-H   C=[C]C(O)c1ccc([N+](=O)[O-])cc1 + [H] (hydrogen atom)    459.0
C-H   C=C[C](O)c1ccc([N+](=O)[O-])cc1 + [H] (hydrogen atom)    304.1
O-H   C=CC([O])c1ccc([N+](=O)[O-])cc1 + [H] (hydrogen atom)    449.6
C-H   C=CC(O)c1[c]cc([N+](=O)[O-])cc1 + [H] (hydrogen atom)    475.2
C-H   C=CC(O)c1c[c]c([N+](=O)[O-])cc1 + [H] (hydrogen atom)    483.3
C-N   C=CC(O)c1cc[c]cc1 + O=[N+][O-]                           311.0